**Enthalpies of isomers, calculated (gas phase, 298.15 K)**

C5H8BrF (±0.007 eV):

isomer: ΔH relative to the lowest isomer listed (eV)
- F[C@@H]1CC[C@@H](Br)C1: 0.000
- F[C@@H]1CC[C@H](Br)C1: 0.048

C15H14N6O2 (±0.04 eV):

- CCc1coc(/C=C/n2cncn2)c1NC(=O)c1cnccn1: 0.000
- O=C(C[C@@H](c1ccnnc1)c1ccccn1)OCc1cnn[nH]1: 0.644

C11H22OSi (±0.01 eV):

- C=C[C@@H](CO)C[C@@H](C=C)[Si](C)(C)C: 0.000
- C=C[C@@H](CO)C[C@H](C=C)[Si](C)(C)C: 0.011

C7H8N6O2S (±0.03 eV):

- Nc1ncc(N[C@@H](C(=O)O)c2nc[nH]n2)s1: 0.000
- CC(=O)Nc1nnc(OCc2cnsn2)[nH]1: 0.300
- NCc1nnc(Oc2sncc2C(N)=O)[nH]1: 0.673
- ONCCc1csnc1/C=N/c1nnon1: 4.845

C10H12N4O4S (±0.013 eV):

- CO[C@@](SC)(C(C)=O)C(=O)c1cnc(/C=N/O)nn1: 0.000
- CO[C@@](SC)(C(C)=O)C(=O)c1cnc(/C=N\O)nn1: 0.013

C5H9N5O (±0.009 eV):

- CN(C/C=N/O)c1ncn[nH]1: 0.000
- CN(C/C=N\O)c1ncn[nH]1: 0.010

C10H14O3 (±0.01 eV):

- C=C(C)[C@@H]1C(=O)OC[C@H]1CC(C)=O: 0.000
- C=C(C)[C@@H]1C(=O)OC[C@@H]1CC(C)=O: 0.057

C4H7NOS (±0.007 eV):

- C/N=C(\S)CC=O: 0.000
- C/N=C(/S)CC=O: 0.157